# Conformers of CC#CCC(=O)/N=C\SC, computed (isolated molecules, atoms numbered as in the SMILES, hydrogens last, ±0.004 eV)

| conformer | shape | ΔE (eV) |
| --- | --- | --- |
| 1 | C3-C4-C5-O6 -126°; C4-C5-N7-C8 -115°; N7-C8-S9-C10 170° | 0.000 |
| 2 | C3-C4-C5-O6 -127°; C4-C5-N7-C8 -114°; N7-C8-S9-C10 171° | 0.000 |
| 3 | C3-C4-C5-O6 -126°; C4-C5-N7-C8 -114°; N7-C8-S9-C10 171° | 0.001 |
| 4 | C3-C4-C5-O6 -125°; C4-C5-N7-C8 -127°; N7-C8-S9-C10 165° | 0.001 |
| 5 | C3-C4-C5-O6 -123°; C4-C5-N7-C8 97°; N7-C8-S9-C10 -169° | 0.057 |

19
CC#CCC(=O)/N=C\SC conformer 1, 0.000 eV
C -2.1751 -0.0260 2.1549
C -1.8328 0.6249 0.8944
C -1.5479 1.1672 -0.1436
C -1.1431 1.8170 -1.3878
C 0.2371 1.3639 -1.8333
O 1.1349 2.1302 -2.0822
N 0.3329 -0.0216 -2.0361
C 1.0811 -0.7406 -1.3063
S 2.0612 -0.2002 0.0371
C 2.5310 -1.8138 0.6945
H -1.2827 -0.1802 2.7594
H -2.6405 -0.9937 1.9779
H -2.8699 0.5854 2.7274
H -1.8473 1.5678 -2.1838
H -1.1121 2.8984 -1.2766
H 1.1463 -1.8056 -1.5180
H 1.6675 -2.3410 1.0897
H 3.2337 -1.6239 1.5011
H 3.0258 -2.4082 -0.0689

19
CC#CCC(=O)/N=C\SC conformer 2, 0.000 eV
C -2.9528 -0.6542 0.3401
C -2.0799 0.3426 -0.2714
C -1.3550 1.1685 -0.7670
C -0.4300 2.1550 -1.3195
C 1.0092 1.8489 -0.9386
O 1.7382 2.6546 -0.4147
N 1.4434 0.5823 -1.3586
C 1.7294 -0.3277 -0.5228
S 1.6162 -0.2197 1.2190
C 1.9238 -1.9528 1.6179
H -3.8402 -0.1840 0.7596
H -2.4324 -1.1722 1.1441
H -3.2725 -1.3930 -0.3921
H -0.4920 2.1563 -2.4092
H -0.6572 3.1553 -0.9578
H 2.0911 -1.2831 -0.8966
H 1.9451 -2.0184 2.7023
H 2.8869 -2.2705 1.2275
H 1.1288 -2.5877 1.2378

19
CC#CCC(=O)/N=C\SC conformer 3, 0.001 eV
C -2.0933 -0.6982 -2.1080
C -1.6818 -1.0583 -0.7551
C -1.3383 -1.3584 0.3606
C -0.8661 -1.7059 1.6988
C 0.4211 -0.9763 2.0454
O 1.4221 -1.5419 2.4101
N 0.3003 0.4216 2.0107
C 0.9222 1.1148 1.1493
S 1.9678 0.5143 -0.1168
C 2.2034 2.0538 -1.0287
H -2.1590 -1.5825 -2.7389
H -1.3730 -0.0159 -2.5565
H -3.0664 -0.2111 -2.1009
H -1.6166 -1.4290 2.4414
H -0.6697 -2.7723 1.7828
H 0.8201 2.1974 1.1806
H 2.9056 1.8311 -1.8274
H 2.6331 2.8176 -0.3860
H 1.2686 2.3990 -1.4611

19
CC#CCC(=O)/N=C\SC conformer 4, 0.001 eV
C 0.4010 2.1628 2.3921
C -0.5564 1.1936 1.8684
C -1.3525 0.3948 1.4430
C -2.3021 -0.5634 0.8811
C -1.7813 -1.1646 -0.4111
O -2.3938 -1.1284 -1.4506
N -0.5587 -1.8400 -0.2570
C 0.4237 -1.5430 -1.0076
S 0.4639 -0.3208 -2.2559
C 2.2525 -0.2406 -2.4871
H 0.8992 2.6883 1.5795
H 1.1599 1.6692 2.9962
H -0.1014 2.9008 3.0144
H -2.4664 -1.3798 1.5865
H -3.2568 -0.0897 0.6648
H 1.3510 -2.0988 -0.8882
H 2.7400 0.2109 -1.6282
H 2.4212 0.3802 -3.3627
H 2.6569 -1.2315 -2.6776